Acidities (computed, gas phase, 298.15 K, from a machine-learned potential, ±0.02 eV):

**CN(CC(F)(F)F)C(=O)CC1CC1**

ion formed: atom | deprotonation enthalpy (eV)
- CN(CC(F)(F)F)C(=O)[CH-]C1CC1: C | 15.858

**CN(CC(F)(F)F)C(=O)CC=O**

- CN(CC(F)(F)F)C(=O)[CH-]C=O: C | 14.597

**CN(CC(F)(F)F)C(=O)CO**

- CN(CC(F)(F)F)C(=O)C[O-]: O | 15.568
- CN(CC(F)(F)F)C(=O)[CH-]O: C | 15.810

**CN(CC(F)(F)F)C(=O)CP(C)C**

- CN(CC(F)(F)F)C(=O)[CH-]P(C)C: C | 15.448

**CN(CC(F)(F)F)C(=O)CS**

- CN(CC(F)(F)F)C(=O)C[S-]: S | 14.668
- CN(CC(F)(F)F)C(=O)[CH-]S: C | 15.508

**CN(CC(F)(F)F)C(=O)CS(C)(=O)=O**

- CN(CC(F)(F)F)C(=O)[CH-]S(C)(=O)=O: C | 14.770
- [CH2-]S(=O)(=O)CC(=O)N(C)CC(F)(F)F: C | 15.493

**CN(CC(N)=O)C(=O)CBr**

- CN(CC([NH-])=O)C(=O)CBr: N | 15.035
- CN(CC(N)=O)C(=O)[CH-]Br: C | 15.364
- CN([CH-]C(N)=O)C(=O)CBr: C | 15.462

**CN(CC(N)=O)C(=O)CC(=O)O**

- CN(CC(N)=O)C(=O)CC(=O)[O-]: O | 13.983
- CN(CC(N)=O)C(=O)[CH-]C(=O)O: C | 14.346
- CN(CC([NH-])=O)C(=O)CC(=O)O: N | 14.903
- CN([CH-]C(N)=O)C(=O)CC(=O)O: C | 15.293

**CN(CC(N)=O)C(=O)CC(C)(C)C**

- CN(CC([NH-])=O)C(=O)CC(C)(C)C: N | 15.215
- CN(CC(N)=O)C(=O)[CH-]C(C)(C)C: C | 15.627
- CN([CH-]C(N)=O)C(=O)CC(C)(C)C: C | 15.638

**CN(CC(N)=O)C(=O)CC(F)(F)F**

- CN(CC(N)=O)C(=O)[CH-]C(F)(F)F: C | 14.973
- CN(CC([NH-])=O)C(=O)CC(F)(F)F: N | 14.995
- CN([CH-]C(N)=O)C(=O)CC(F)(F)F: C | 15.361

**CN(CC(N)=O)C(=O)CC1CC1**

- CN(CC([NH-])=O)C(=O)CC1CC1: N | 15.207
- CN(CC(N)=O)C(=O)[CH-]C1CC1: C | 15.654
- CN([CH-]C(N)=O)C(=O)CC1CC1: C | 15.664

**CN(CC(N)=O)C(=O)CC=O**

- CN(CC(N)=O)C(=O)[CH-]C=O: C | 14.493
- CN(CC([NH-])=O)C(=O)CC=O: N | 14.968
- CN([CH-]C(N)=O)C(=O)CC=O: C | 15.350